## Proton affinities (computed, isolated molecules, 298.15 K, ±0.5 kcal/mol)

### CC(=O)NC1CCCCCCC1

ion formed             atom  proton affinity (kcal/mol)
CC(=[OH+])NC1CCCCCCC1  O     219.4

### CC(=O)NC1CCCCCNC1

ion formed              atom  proton affinity (kcal/mol)
CC(=O)NC1CCCCC[NH2+]C1  N     237.9
CC(=[OH+])NC1CCCCCNC1   O     223.7

### CC(=O)NC1CCCCCSC1(C)C#Cc1c[nH]c(C(F)F)n1

ion formed                                    atom  proton affinity (kcal/mol)
CC(=O)NC1CCCCCSC1(C)C#Cc1c[nH]c(C(F)F)[nH+]1  N     234.0
CC(=[OH+])NC1CCCCCSC1(C)C#Cc1c[nH]c(C(F)F)n1  O     230.1
CC(=O)NC1CCCCC[SH+]C1(C)C#Cc1c[nH]c(C(F)F)n1  S     210.1

### CC(=O)NC1CCCCNCC1

ion formed              atom  proton affinity (kcal/mol)
CC(=O)NC1CCCC[NH2+]CC1  N     240.9
CC(=[OH+])NC1CCCCNCC1   O     220.8

### CC(=O)NC1CCCCOC1

ion formed            atom  proton affinity (kcal/mol)
CC(=[OH+])NC1CCCCOC1  O     226.3

### CC(=O)NC1CCCNC(C=NOC(F)F)C1

ion formed                        atom  proton affinity (kcal/mol)
CC(=O)NC1CCC[NH2+]C(C=NOC(F)F)C1  N     234.1
CC(=[OH+])NC1CCCNC(C=NOC(F)F)C1   O     218.9
CC(=O)NC1CCCNC(C=[NH+]OC(F)F)C1   N     218.1